**Computed bond dissociation enthalpy by substituent (isolated molecules, 298.15 K, ±2 kJ/mol)**

| substituent | molecule | product | bond dissociation enthalpy (kJ/mol) |
| --- | --- | --- | --- |
| ethyl | CCc1ccc(C(N)=O)cn1 | CCc1ccc(C(N)=O)[c]n1 + [H] | 435.8 |
| phenyl | NC(=O)c1ccc(-c2ccccc2)nc1 | NC(=O)c1[c]nc(-c2ccccc2)cc1 + [H] | 436.0 |
| amino | NC(=O)c1ccc(N)nc1 | NC(=O)c1[c]nc(N)cc1 + [H] | 439.0 |
| acetyl | CC(=O)c1ccc(C(N)=O)cn1 | CC(=O)c1ccc(C(N)=O)[c]n1 + [H] | 439.8 |
| acetamido | CC(=O)Nc1ccc(C(N)=O)cn1 | CC(=O)Nc1ccc(C(N)=O)[c]n1 + [H] | 441.2 |
| methoxy | COc1ccc(C(N)=O)cn1 | COc1ccc(C(N)=O)[c]n1 + [H] | 441.4 |
| trifluoromethyl | NC(=O)c1ccc(C(F)(F)F)nc1 | NC(=O)c1[c]nc(C(F)(F)F)cc1 + [H] | 442.1 |
| chloro | NC(=O)c1ccc(Cl)nc1 | NC(=O)c1[c]nc(Cl)cc1 + [H] | 442.6 |